Conformers, computed (gas phase, atoms numbered as in the SMILES, hydrogens last, machine-learned potential, ±0.1 kcal/mol)

FC(F)[C@H]1N[C@H]1Br:

| conformer | shape | relative energy (kcal/mol) |
| --- | --- | --- |
| 1 | F1-C2-C4-N5 86° | 0.00 |
| 2 | F1-C2-C4-N5 -165° | 1.21 |
| 3 | F1-C2-C4-N5 -154° | 4.29 |

FC(F)[C@H]1N[C@@H]1Br:

| conformer | shape | relative energy (kcal/mol) |
| --- | --- | --- |
| 1 | F1-C2-C4-N5 88° | 0.00 |
| 2 | F1-C2-C4-N5 -36° | 0.61 |
| 3 | F1-C2-C4-N5 78° | 2.13 |

CC#C/C=C/C[SiH3]:

| conformer | shape | relative energy (kcal/mol) |
| --- | --- | --- |
| 1 | C4-C5-C6-Si7 -107° | 0.00 |
| 2 | C4-C5-C6-Si7 -1° | 1.59 |

CN(C)[C@]1(NN)C[C@H](C(F)(F)F)C[C@H](F)[C@@H]1/N=N/c1ccccc1:

| conformer | shape | relative energy (kcal/mol) |
| --- | --- | --- |
| 1 | C1-N2-C4-N5 -72°; N2-C4-N5-N6 -59°; C4-N5-N6-H32 71°; C7-C8-C9-F10 -61°; C14-C16-N17-N18 115°; N2 on C4 equatorial; N5 on C4 axial; C9 on C8 equatorial; F15 on C14 equatorial; N17 on C16 axial | 0.00 |
| 2 | C1-N2-C4-N5 85°; N2-C4-N5-N6 -61°; C4-N5-N6-H32 89°; C7-C8-C9-F10 59°; C14-C16-N17-N18 117°; N2 on C4 equatorial; N5 on C4 axial; C9 on C8 equatorial; F15 on C14 equatorial; N17 on C16 axial | 0.88 |
| 3 | C1-N2-C4-N5 -71°; N2-C4-N5-N6 66°; C4-N5-N6-H32 -91°; C7-C8-C9-F10 178°; C14-C16-N17-N18 114°; N2 on C4 equatorial; N5 on C4 axial; C9 on C8 equatorial; F15 on C14 equatorial; N17 on C16 axial | 1.78 |
| 4 | C1-N2-C4-N5 -48°; N2-C4-N5-N6 -73°; C4-N5-N6-H32 -95°; C7-C8-C9-F10 178°; C14-C16-N17-N18 115°; N2 on C4 equatorial; N5 on C4 axial; C9 on C8 equatorial; F15 on C14 equatorial; N17 on C16 axial | 4.66 |

C=C[C@H](OC/C=C/C#N)C(=C)C:

| conformer | shape | relative energy (kcal/mol) |
| --- | --- | --- |
| 1 | C1-C2-C3-O4 2°; C2-C3-O4-C5 170°; C3-O4-C5-C6 174°; O4-C5-C6-C7 -3°; C2-C3-C10-C11 -109° | 0.00 |
| 2 | C1-C2-C3-O4 9°; C2-C3-O4-C5 84°; C3-O4-C5-C6 84°; O4-C5-C6-C7 4°; C2-C3-C10-C11 -110° | 0.77 |
| 3 | C1-C2-C3-O4 -131°; C2-C3-O4-C5 172°; C3-O4-C5-C6 -180°; O4-C5-C6-C7 -1°; C2-C3-C10-C11 -115° | 0.78 |
| 4 | C1-C2-C3-O4 -129°; C2-C3-O4-C5 162°; C3-O4-C5-C6 172°; O4-C5-C6-C7 -2°; C2-C3-C10-C11 102° | 0.92 |
| 5 | C1-C2-C3-O4 12°; C2-C3-O4-C5 80°; C3-O4-C5-C6 -172°; O4-C5-C6-C7 3°; C2-C3-C10-C11 9° | 1.49 |

N/C=C/c1ccco1:

| conformer | shape | relative energy (kcal/mol) |
| --- | --- | --- |
| 1 | H9-N1-C2-C3 -152°; C2-C3-C4-C5 178° | 0.00 |
| 2 | H9-N1-C2-C3 -16°; C2-C3-C4-C5 22° | 1.30 |